Conformers (calculated, isolated molecules, atoms numbered as in the SMILES, hydrogens last, machine-learned potential, ±0.1 kcal/mol):

C#CCOCOCC1CCC1:

| conformer | shape | ΔE (kcal/mol) |
| --- | --- | --- |
| 1 | C2-C3-O4-C5 -66°; C3-O4-C5-O6 -64°; O4-C5-O6-C7 -69°; C5-O6-C7-C8 178°; O6-C7-C8-C9 51° | 0.00 |
| 2 | C2-C3-O4-C5 67°; C3-O4-C5-O6 65°; O4-C5-O6-C7 70°; C5-O6-C7-C8 -177°; O6-C7-C8-C9 53° | 0.71 |
| 3 | C2-C3-O4-C5 -175°; C3-O4-C5-O6 -64°; O4-C5-O6-C7 -67°; C5-O6-C7-C8 -180°; O6-C7-C8-C9 52° | 0.99 |
| 4 | C2-C3-O4-C5 -68°; C3-O4-C5-O6 -64°; O4-C5-O6-C7 -64°; C5-O6-C7-C8 -74°; O6-C7-C8-C9 -173° | 1.34 |
| 5 | C2-C3-O4-C5 -177°; C3-O4-C5-O6 -65°; O4-C5-O6-C7 -68°; C5-O6-C7-C8 179°; O6-C7-C8-C9 -73° | 1.43 |

C#CCOCOCCC#N:

| conformer | shape | ΔE (kcal/mol) |
| --- | --- | --- |
| 1 | C2-C3-O4-C5 67°; C3-O4-C5-O6 67°; O4-C5-O6-C7 67°; C5-O6-C7-C8 -162°; O6-C7-C8-C9 64° | 0.00 |
| 2 | C2-C3-O4-C5 -66°; C3-O4-C5-O6 -68°; O4-C5-O6-C7 -68°; C5-O6-C7-C8 -179°; O6-C7-C8-C9 179° | 0.67 |
| 3 | C2-C3-O4-C5 -92°; C3-O4-C5-O6 61°; O4-C5-O6-C7 66°; C5-O6-C7-C8 -172°; O6-C7-C8-C9 179° | 0.76 |
| 4 | C2-C3-O4-C5 67°; C3-O4-C5-O6 67°; O4-C5-O6-C7 66°; C5-O6-C7-C8 171°; O6-C7-C8-C9 -65° | 0.95 |
| 5 | C2-C3-O4-C5 -175°; C3-O4-C5-O6 69°; O4-C5-O6-C7 66°; C5-O6-C7-C8 173°; O6-C7-C8-C9 -64° | 1.88 |

C#CCOCOCCC(C)=O:

| conformer | shape | ΔE (kcal/mol) |
| --- | --- | --- |
| 1 | C2-C3-O4-C5 180°; C3-O4-C5-O6 66°; O4-C5-O6-C7 66°; C5-O6-C7-C8 164°; O6-C7-C8-C9 -70° | 0.00 |
| 2 | C2-C3-O4-C5 -171°; C3-O4-C5-O6 68°; O4-C5-O6-C7 69°; C5-O6-C7-C8 -91°; O6-C7-C8-C9 -175° | 0.56 |
| 3 | C2-C3-O4-C5 63°; C3-O4-C5-O6 66°; O4-C5-O6-C7 -171°; C5-O6-C7-C8 -174°; O6-C7-C8-C9 63° | 1.63 |
| 4 | C2-C3-O4-C5 63°; C3-O4-C5-O6 64°; O4-C5-O6-C7 -174°; C5-O6-C7-C8 180°; O6-C7-C8-C9 -179° | 1.65 |

C#CCOCOCCN:

| conformer | shape | ΔE (kcal/mol) |
| --- | --- | --- |
| 1 | C2-C3-O4-C5 -67°; C3-O4-C5-O6 -65°; O4-C5-O6-C7 -68°; C5-O6-C7-C8 -177°; O6-C7-C8-N9 60° | 0.00 |
| 2 | C2-C3-O4-C5 69°; C3-O4-C5-O6 67°; O4-C5-O6-C7 69°; C5-O6-C7-C8 179°; O6-C7-C8-N9 -180° | 1.20 |
| 3 | C2-C3-O4-C5 -68°; C3-O4-C5-O6 -65°; O4-C5-O6-C7 -71°; C5-O6-C7-C8 -91°; O6-C7-C8-N9 179° | 2.14 |
| 4 | C2-C3-O4-C5 61°; C3-O4-C5-O6 63°; O4-C5-O6-C7 -172°; C5-O6-C7-C8 178°; O6-C7-C8-N9 -61° | 2.52 |
| 5 | C2-C3-O4-C5 69°; C3-O4-C5-O6 -177°; O4-C5-O6-C7 70°; C5-O6-C7-C8 170°; O6-C7-C8-N9 -64° | 2.62 |

C#CCOCOCCOC:

| conformer | shape | ΔE (kcal/mol) |
| --- | --- | --- |
| 1 | C2-C3-O4-C5 60°; C3-O4-C5-O6 57°; O4-C5-O6-C7 64°; C5-O6-C7-C8 -164°; O6-C7-C8-O9 68° | 0.00 |
| 2 | C2-C3-O4-C5 67°; C3-O4-C5-O6 65°; O4-C5-O6-C7 67°; C5-O6-C7-C8 -136°; O6-C7-C8-O9 65° | 0.05 |
| 3 | C2-C3-O4-C5 178°; C3-O4-C5-O6 65°; O4-C5-O6-C7 67°; C5-O6-C7-C8 -136°; O6-C7-C8-O9 65° | 0.44 |
| 4 | C2-C3-O4-C5 175°; C3-O4-C5-O6 65°; O4-C5-O6-C7 72°; C5-O6-C7-C8 95°; O6-C7-C8-O9 -70° | 0.65 |
| 5 | C2-C3-O4-C5 173°; C3-O4-C5-O6 61°; O4-C5-O6-C7 65°; C5-O6-C7-C8 -170°; O6-C7-C8-O9 69° | 1.29 |

C#CCOCOCN(C)C:

| conformer | shape | ΔE (kcal/mol) |
| --- | --- | --- |
| 1 | C2-C3-O4-C5 178°; C3-O4-C5-O6 65°; O4-C5-O6-C7 69°; C5-O6-C7-N8 179°; O6-C7-N8-C9 -62° | 0.00 |
| 2 | C2-C3-O4-C5 -180°; C3-O4-C5-O6 66°; O4-C5-O6-C7 71°; C5-O6-C7-N8 -169°; O6-C7-N8-C9 66° | 0.03 |
| 3 | C2-C3-O4-C5 179°; C3-O4-C5-O6 66°; O4-C5-O6-C7 72°; C5-O6-C7-N8 72°; O6-C7-N8-C9 -167° | 0.25 |
| 4 | C2-C3-O4-C5 92°; C3-O4-C5-O6 -59°; O4-C5-O6-C7 -72°; C5-O6-C7-N8 -114°; O6-C7-N8-C9 64° | 0.62 |
| 5 | C2-C3-O4-C5 -69°; C3-O4-C5-O6 -179°; O4-C5-O6-C7 -72°; C5-O6-C7-N8 -173°; O6-C7-N8-C9 62° | 1.87 |